## Vibrations, computed (gas phase, harmonic)

### CC[C@H]1C[C@@H](C(C)C)OC1=O, C9H16O2

Harmonic vibrations (cm^-1): 57, 78, 88, 120, 163, 193, 224, 236, 245, 306, 324, 369, 380, 417, 463, 560, 586, 656, 723, 785, 829, 857, 919, 936, 954, 973, 978, 998, 1027, 1074, 1088, 1115, 1163, 1170, 1189, 1200, 1218, 1228, 1268, 1305, 1314, 1332, 1351, 1360, 1373, 1399, 1408, 1420, 1420, 1427, 1494, 1496, 1499, 1501, 1509, 1513, 1515, 1522, 1842, 3005, 3015, 3028, 3031, 3035, 3036, 3038, 3042, 3089, 3103, 3108, 3112, 3120, 3121, 3127, 3138
Zero-point energy: 629.9 kJ/mol
Entropy at 298.15 K (vibrations below 60 cm^-1 counted as 60): 448.9 J/(mol K)
Rotational constants (GHz): 1.789, 0.691, 0.522

### CC[C@H]1C[C@@H](C(N)=O)C(=O)O1, C7H11NO3

Harmonic vibrations (cm^-1): 51, 57, 101, 123, 186, 225, 241, 280, 353, 409, 452, 463, 494, 589, 595, 630, 638, 687, 728, 800, 841, 884, 968, 983, 998, 1049, 1061, 1108, 1137, 1153, 1174, 1213, 1224, 1246, 1296, 1306, 1323, 1355, 1388, 1394, 1422, 1433, 1483, 1503, 1508, 1517, 1631, 1769, 1819, 3031, 3039, 3043, 3044, 3077, 3084, 3119, 3135, 3146, 3540, 3697
Zero-point energy: 480.0 kJ/mol
Entropy at 298.15 K (vibrations below 60 cm^-1 counted as 60): 428.7 J/(mol K)
Rotational constants (GHz): 2.256, 0.686, 0.555

### CC[C@H]1C[C@H](C)C(=O)O1, C7H12O2

Harmonic vibrations (cm^-1): 81, 90, 122, 210, 221, 240, 253, 331, 402, 447, 535, 598, 697, 719, 780, 816, 846, 924, 943, 990, 1037, 1044, 1073, 1081, 1137, 1154, 1168, 1206, 1243, 1296, 1307, 1324, 1333, 1369, 1394, 1418, 1419, 1421, 1485, 1500, 1504, 1507, 1507, 1517, 1843, 3029, 3040, 3044, 3046, 3058, 3068, 3089, 3119, 3119, 3122, 3136, 3138
Zero-point energy: 481.7 kJ/mol
Entropy at 298.15 K (vibrations below 60 cm^-1 counted as 60): 393.0 J/(mol K)
Rotational constants (GHz): 2.976, 1.165, 0.935

### CC[C@H]1C[C@H](C2CC2)C(=O)O1, C9H14O2

Harmonic vibrations (cm^-1): 61, 84, 112, 126, 161, 193, 230, 262, 344, 392, 420, 463, 532, 627, 684, 718, 781, 788, 811, 840, 864, 916, 932, 953, 978, 1002, 1046, 1057, 1067, 1090, 1098, 1122, 1141, 1142, 1174, 1207, 1216, 1225, 1246, 1275, 1306, 1320, 1338, 1358, 1388, 1403, 1420, 1428, 1478, 1482, 1496, 1507, 1517, 1521, 1835, 3032, 3038, 3043, 3054, 3079, 3091, 3116, 3118, 3133, 3139, 3151, 3155, 3228, 3249
Zero-point energy: 573.0 kJ/mol
Entropy at 298.15 K (vibrations below 60 cm^-1 counted as 60): 426.1 J/(mol K)
Rotational constants (GHz): 2.054, 0.732, 0.677

### CC[C@H]1C[C@@H](C=O)C(=O)O1, C7H10O3

Harmonic vibrations (cm^-1): 50, 96, 103, 117, 193, 205, 241, 293, 395, 438, 494, 559, 636, 669, 699, 783, 820, 879, 931, 981, 984, 1013, 1054, 1084, 1121, 1149, 1172, 1206, 1220, 1246, 1295, 1305, 1337, 1367, 1387, 1410, 1422, 1431, 1482, 1504, 1508, 1517, 1779, 1837, 2988, 3030, 3038, 3040, 3046, 3073, 3083, 3121, 3136, 3139
Zero-point energy: 431.3 kJ/mol
Entropy at 298.15 K (vibrations below 60 cm^-1 counted as 60): 411.4 J/(mol K)
Rotational constants (GHz): 2.394, 0.875, 0.694

### CC[C@H]1C[C@H](CN)C(=O)O1, C7H13NO2

Harmonic vibrations (cm^-1): 64, 88, 114, 123, 202, 227, 240, 262, 301, 391, 445, 501, 539, 612, 707, 721, 792, 815, 854, 870, 923, 975, 992, 995, 1040, 1049, 1080, 1128, 1137, 1152, 1196, 1200, 1245, 1282, 1301, 1320, 1333, 1355, 1378, 1397, 1419, 1421, 1426, 1485, 1501, 1506, 1506, 1517, 1663, 1830, 3020, 3028, 3044, 3048, 3067, 3072, 3084, 3090, 3117, 3130, 3135, 3510, 3599
Zero-point energy: 529.7 kJ/mol
Entropy at 298.15 K (vibrations below 60 cm^-1 counted as 60): 416.6 J/(mol K)
Rotational constants (GHz): 2.704, 0.861, 0.739